A distorted molecule: computed positions (Å) and forces (eV/Å, ±0.009); atoms in the order of the SMILES, hydrogens last

CP(C)CCCC1CC1

Energy above the relaxed shape: 4.468 eV

atom,x (Å),y (Å),z (Å),Fx (eV/Å),Fy (eV/Å),Fz (eV/Å)
C1,0.266,-3.038,1.014,0.552,10.604,-3.287
P2,-0.412,-1.580,2.218,-0.960,-1.832,-1.275
C3,0.808,-1.731,3.491,2.609,0.370,3.132
C4,0.269,-0.166,1.368,-7.121,3.488,-0.498
C5,-0.615,0.169,-0.023,-1.146,1.813,5.735
C6,-0.150,1.445,-0.597,2.689,2.675,0.780
C7,-0.890,1.848,-1.766,1.598,0.029,-1.927
C8,-0.594,1.318,-3.094,2.346,-6.497,-2.197
C9,-0.339,2.654,-2.869,5.701,2.523,1.706
H10,0.227,-3.769,1.553,-0.919,-8.674,5.211
H11,-0.265,-2.897,0.121,-1.170,-0.774,-0.977
H12,1.274,-2.780,0.768,0.899,0.118,0.094
H13,0.683,-0.821,4.294,0.193,-2.298,-1.813
H14,1.872,-1.571,3.033,-1.658,-0.507,0.968
H15,0.780,-2.767,4.091,0.028,2.361,-1.342
H16,1.166,-0.348,1.063,5.796,-0.619,-1.490
H17,0.098,0.828,1.917,0.790,-1.635,-0.285
H18,-1.728,0.404,0.423,2.400,-1.275,-1.597
H19,-0.458,-0.615,-0.655,-0.448,-2.181,-1.845
H20,-0.289,2.320,0.162,0.616,-1.569,-0.917
H21,0.981,1.472,-0.976,-2.009,-0.354,1.238
H22,-1.852,1.966,-1.810,-5.582,0.782,1.431
H23,-1.220,0.944,-3.890,-1.078,0.417,0.431
H24,0.250,0.581,-3.125,-0.291,0.946,0.206
H25,-0.834,3.309,-3.439,-2.238,2.597,-1.363
H26,0.754,2.977,-2.758,-1.594,-0.512,-0.120